Computed reaction enthalpies from bond strengths (gas phase, 298.15 K, bond dissociation enthalpies in kcal/mol, from a machine-learned potential, ±0.5 kcal/mol):

CC(Cl)c1ccc(F)cc1 + F (hydrogen fluoride) -> CC(F)(Cl)c1ccc(F)cc1 + [H][H] (hydrogen)
Broken: C-H in CC(Cl)c1ccc(F)cc1 86.4, F-H in F (hydrogen fluoride) 136.3
Formed: C-F in CC(F)(Cl)c1ccc(F)cc1 102.1, H-H in [H][H] (hydrogen) 104.1
ΔH = 222.7 - 206.2 = 16.5 kcal/mol